Computed geometry and vibrations (isolated molecules, Å, at the energy minimum):

C=Cc1nnsc1[C@@H](Br)Oc1cccc(C(F)F)c1, C12H9BrF2N2OS

Harmonic vibrations (cm^-1): 11, 19, 21, 32, 59, 74, 95, 122, 150, 160, 184, 193, 218, 266, 305, 338, 382, 392, 447, 470, 495, 520, 548, 557, 562, 596, 622, 652, 658, 682, 706, 742, 776, 811, 822, 842, 907, 928, 961, 962, 998, 1006, 1016, 1018, 1049, 1092, 1099, 1115, 1135, 1180, 1195, 1210, 1232, 1287, 1301, 1312, 1334, 1341, 1364, 1380, 1392, 1404, 1445, 1481, 1527, 1548, 1639, 1665, 1682, 3087, 3104, 3162, 3178, 3191, 3205, 3218, 3220, 3261
Zero-point energy: 120.6 kcal/mol
Entropy at 298.15 K (vibrations below 60 cm^-1 counted as 60): 579.1 J/(mol K)
Rotational constants (GHz): 0.573, 0.132, 0.128

28
C12H9BrF2N2OS
S -2.611 -0.727 2.300
C 0.774 0.988 0.322
F 0.692 5.084 -0.077
C -0.805 -0.739 0.164
C 1.987 0.332 0.160
C -2.291 -2.722 0.835
Br -1.636 -0.132 -1.543
H -1.209 -3.324 -0.949
C 0.622 2.323 -0.012
C -1.821 -1.436 0.982
H -2.026 -5.610 -1.015
C 1.713 3.017 -0.524
N -3.507 -2.117 2.604
C -1.893 -3.681 -0.189
H 4.017 0.539 -0.486
O -0.318 0.339 0.877
F 2.729 5.108 -0.878
H -0.333 2.804 0.138
N -3.234 -3.055 1.774
H -0.018 -1.406 -0.181
C 1.542 4.454 -0.928
H 2.091 -0.703 0.456
C 2.933 2.375 -0.709
H 3.775 2.923 -1.102
H 1.143 4.573 -1.936
C -2.344 -4.938 -0.232
H -3.037 -5.304 0.512
C 3.065 1.034 -0.363

O=C(Oc1cnns1)c1cscc1/N=N/[C@@H]1CCC[C@H]1NO, C12H13N5O3S2

Harmonic vibrations (cm^-1): 14, 24, 42, 49, 64, 78, 84, 89, 121, 147, 154, 179, 195, 244, 256, 278, 299, 324, 327, 355, 363, 404, 440, 449, 496, 511, 538, 541, 564, 572, 645, 651, 664, 672, 701, 724, 743, 767, 792, 834, 848, 860, 868, 884, 886, 890, 895, 904, 931, 942, 968, 1025, 1035, 1056, 1064, 1103, 1118, 1128, 1165, 1168, 1199, 1213, 1222, 1225, 1259, 1265, 1279, 1298, 1313, 1324, 1337, 1344, 1352, 1362, 1368, 1416, 1420, 1480, 1485, 1491, 1499, 1513, 1530, 1565, 1580, 1797, 3030, 3044, 3053, 3058, 3071, 3106, 3109, 3120, 3250, 3257, 3258, 3470, 3832
Zero-point energy: 161.4 kcal/mol
Entropy at 298.15 K (vibrations below 60 cm^-1 counted as 60): 617.5 J/(mol K)
Rotational constants (GHz): 0.306, 0.205, 0.150

35
C12H13N5O3S2
C -4.411 -0.529 -0.105
H 3.795 -0.440 -0.753
O 1.009 2.380 -0.790
S -0.649 0.315 3.707
C -2.529 -0.229 -1.425
H 1.084 -0.041 -2.315
H -3.361 -0.271 -3.446
C 0.092 2.242 2.294
C 1.603 -1.951 -1.344
C 2.482 -2.027 -0.095
N -1.169 -0.147 -1.811
S -5.046 -0.540 -1.690
H 1.202 0.332 0.622
H -5.055 -0.624 0.753
H 3.477 -0.387 0.987
C -0.776 1.184 2.247
C 1.815 0.251 -0.282
C -3.504 -0.303 -2.379
H 0.250 2.955 1.503
H 0.821 -2.709 -1.371
O -1.559 0.932 1.166
H 0.951 2.644 -1.711
N 0.802 2.308 3.451
H 2.213 -2.072 -2.239
C 1.010 -0.527 -1.341
H 2.765 2.011 -0.048
H 1.871 -2.252 0.781
N 2.201 1.568 -0.768
C 3.039 -0.611 0.016
N -0.394 -0.590 -0.941
H 3.256 -2.788 -0.167
N 0.525 1.365 4.289
C -3.058 -0.342 -0.098
O -2.429 -0.909 2.133
C -2.324 -0.197 1.173

O=C(Nc1cnsn1)N[C@@H]1CCCCOCC1, C10H16N4O2S

Harmonic vibrations (cm^-1): 18, 32, 41, 74, 79, 99, 165, 192, 215, 238, 273, 290, 309, 320, 361, 380, 421, 442, 491, 498, 518, 581, 590, 675, 685, 696, 699, 768, 772, 779, 792, 820, 835, 837, 864, 872, 886, 939, 974, 981, 1002, 1043, 1063, 1072, 1113, 1120, 1156, 1165, 1186, 1208, 1224, 1260, 1269, 1282, 1304, 1314, 1336, 1339, 1359, 1375, 1385, 1398, 1400, 1405, 1414, 1422, 1430, 1487, 1494, 1498, 1502, 1506, 1524, 1529, 1576, 1594, 1765, 2990, 2997, 3024, 3042, 3047, 3054, 3062, 3068, 3075, 3087, 3101, 3106, 3121, 3215, 3548, 3643
Zero-point energy: 171.8 kcal/mol
Entropy at 298.15 K (vibrations below 60 cm^-1 counted as 60): 529.3 J/(mol K)
Rotational constants (GHz): 0.749, 0.234, 0.201

33
C10H16N4O2S
H 5.005 2.031 2.346
N 3.529 3.431 2.799
C -3.049 -0.919 -1.139
C -0.336 -1.771 -0.203
H -3.794 -0.891 0.871
C 0.214 -0.608 -1.032
N 1.176 0.170 -0.262
H -1.740 -2.181 1.398
N 3.253 0.501 0.753
O 2.891 -1.299 -0.556
C -3.107 -0.301 0.251
H 4.178 0.113 0.832
O -1.865 -0.171 0.918
H -2.663 0.592 -2.613
C 3.979 2.343 2.217
H -0.327 0.910 -2.422
C -0.815 0.372 -1.606
H -4.068 -0.890 -1.534
H -3.499 0.715 0.197
H 0.865 0.979 0.257
S 1.961 3.591 2.394
H 0.770 -1.057 -1.856
H -1.060 1.112 -0.846
C -2.115 -0.229 -2.145
N 1.814 2.259 1.453
C 2.989 1.661 1.437
C 2.427 -0.283 -0.069
H 0.517 -2.379 0.107
H -0.394 -1.134 1.849
H -0.936 -2.401 -0.855
C -1.104 -1.357 1.054
H -1.888 -0.932 -2.951
H -2.808 -1.976 -1.046

Cc1ccc(/C(O)=C\C(=O)Cc2ccco2)cc1, C15H14O3

Harmonic vibrations (cm^-1): 8, 26, 28, 39, 55, 71, 79, 146, 168, 189, 216, 264, 306, 329, 345, 381, 409, 430, 452, 495, 535, 590, 610, 628, 635, 670, 676, 709, 739, 746, 787, 818, 822, 841, 855, 858, 876, 899, 915, 945, 965, 970, 990, 1010, 1029, 1039, 1064, 1085, 1112, 1133, 1150, 1178, 1200, 1204, 1241, 1243, 1253, 1284, 1301, 1313, 1329, 1341, 1418, 1422, 1434, 1441, 1458, 1495, 1501, 1549, 1554, 1614, 1641, 1662, 1679, 1747, 3040, 3057, 3108, 3119, 3129, 3170, 3177, 3186, 3187, 3206, 3256, 3267, 3292, 3809
Zero-point energy: 159.6 kcal/mol
Entropy at 298.15 K (vibrations below 60 cm^-1 counted as 60): 552.8 J/(mol K)
Rotational constants (GHz): 0.920, 0.202, 0.191

32
C15H14O3
C 1.230 0.956 -0.577
C -0.374 2.321 -4.598
H -0.154 2.309 -5.650
C -0.070 3.081 -0.979
H -1.879 -2.715 4.565
H 1.844 1.302 -1.397
O -1.385 1.929 -2.647
C -0.306 2.725 -2.399
C 0.349 2.993 -3.558
C 0.766 -2.356 2.965
C 1.526 -0.252 -0.060
C 0.174 1.855 -0.100
O 2.641 -0.872 -0.530
H 0.810 3.725 -0.931
H 2.643 -1.777 -0.206
C 0.774 -1.010 0.958
C -1.274 -1.994 1.762
H 1.234 3.596 -3.658
O -0.470 1.700 0.920
H 2.516 -1.424 2.146
H -0.682 -4.002 4.445
C -0.600 -1.221 0.831
C 1.453 -1.592 2.028
C -1.356 -3.372 3.868
H -2.338 -2.156 1.648
C -0.605 -2.568 2.846
H -2.101 -4.009 3.395
H -1.131 -0.777 0.001
C -1.408 1.697 -3.987
H -0.917 3.618 -0.555
H 1.303 -2.790 3.798
H -2.213 1.081 -4.343